Heats of reaction, calculated (isolated molecules, 298.15 K, ±0.7 kcal/mol)

reaction,ΔH (kcal/mol),Gibbs energy of reaction (kcal/mol)
C=CCOC(=O)c1cc(C(N)=O)cc([N+](=O)[O-])c1 + O -> C=CCOC(=O)c1cccc(C(N)=O)c1 + O[N+](=O)[O-],28.3,26.6
C=CCOC(=O)c1ccc([N+](=O)[O-])c(C(N)=O)c1 + O -> C=CCOC(=O)c1cccc(C(N)=O)c1 + O[N+](=O)[O-],23.2,21.7
C=CCOC(=O)c1cccc(C(N)=O)c1Cl + Cl -> C=CCOC(=O)c1cccc(C(N)=O)c1 + ClCl,20.6,19.6
NC(=O)c1cccc(C(=O)OCCCBr)c1 -> C=CCOC(=O)c1cccc(C(N)=O)c1 + Br,18.5,6.7
CCc1ccc(S)[nH]1 + O=CO -> O=C(O)Cc1ccc(S)[nH]1 + C,-10.1,-7.8
O=C(O)Cc1cc([N+](=O)[O-])c(S)[nH]1 + O -> O=C(O)Cc1ccc(S)[nH]1 + O[N+](=O)[O-],30.5,28.7
Cc1ccc(S)[nH]1 + O=C=O -> O=C(O)Cc1ccc(S)[nH]1,6.8,17.8
O=C(O)Cc1cc(Cl)c(S)[nH]1 + Cl -> O=C(O)Cc1ccc(S)[nH]1 + ClCl,27.2,26.7
CC(Cc1ccc([N+](=O)[O-])cc1)N(C)C + O -> CC(Cc1ccccc1)N(C)C + O[N+](=O)[O-],31.3,29.6
CC(Cc1cccc(Cl)c1)N(C)C + Cl -> CC(Cc1ccccc1)N(C)C + ClCl,29.8,29.0
CN(C)C(CCl)Cc1ccccc1 + Cl -> CC(Cc1ccccc1)N(C)C + ClCl,27.8,26.9
CC(Cc1ccccc1Cl)N(C)C + Cl -> CC(Cc1ccccc1)N(C)C + ClCl,30.4,29.4
O=C(CO)NCCc1ccccc1 + Cl -> O=C(CCl)NCCc1ccccc1 + O,-3.8,-4.0
CCc1ccccc1 + CNC(=O)CCl -> O=C(CCl)NCCc1ccccc1 + C,-5.9,-2.1
O=C(CCl)NCC(Cl)c1ccccc1 + Cl -> O=C(CCl)NCCc1ccccc1 + ClCl,29.7,29.1
CCCl + O=CNCCc1ccccc1 -> O=C(CCl)NCCc1ccccc1 + C,-7.2,-4.7
CC(C)(C)CCCCC(C)(C)C -> CC(C)(C)CC=CCC(C)(C)C + [H][H],26.0,17.7
CC(C)(C)CC1CC=CCC1CC(C)(C)C -> CC(C)(C)CC=CCC(C)(C)C + C=CC=C,33.7,18.2
CC(C)(C)CC=CCC(C)(C)CCl + Cl -> CC(C)(C)CC=CCC(C)(C)C + ClCl,29.5,29.0
CC(C)(C)CCC(O)CC(C)(C)C -> CC(C)(C)CC=CCC(C)(C)C + O,6.8,-4.1
CNC(=O)c1cc(OC(C)=O)[nH]n1 + O -> CC(=O)Oc1cc(C(=O)O)n[nH]1 + CN,9.8,9.5
COC(=O)c1cc(OC(C)=O)[nH]n1 + O -> CC(=O)Oc1cc(C(=O)O)n[nH]1 + CO,3.8,2.8
O=C(CCl)Oc1cc(C(=O)O)n[nH]1 + Cl -> CC(=O)Oc1cc(C(=O)O)n[nH]1 + ClCl,20.9,19.9
CC(=O)O + O=C(O)c1cc(O)[nH]n1 -> CC(=O)Oc1cc(C(=O)O)n[nH]1 + O,1.2,2.9
Oc1ccccc1CCl + Cl -> Cc1ccccc1O + ClCl,28.0,27.1
Cc1cccc(Cl)c1O + Cl -> Cc1ccccc1O + ClCl,31.0,30.4
Cc1cccc([N+](=O)[O-])c1O + O -> Cc1ccccc1O + O[N+](=O)[O-],34.3,32.3
Cc1c(O)cccc1Cl + Cl -> Cc1ccccc1O + ClCl,29.2,28.8
C#CCNOC(=O)CCl + Cl -> C#CCNOC(C)=O + ClCl,22.4,21.4
C#C + CCNOC(C)=O -> C#CCNOC(C)=O + C,-4.7,-4.4
C=CCNOC(C)=O -> C#CCNOC(C)=O + [H][H],42.0,33.0
C#CC + CNOC(C)=O -> C#CCNOC(C)=O + C,-1.5,0.0
Cc1cccc(S)c1Cl + Br -> Cc1cccc(S)c1Br + Cl,-0.8,-0.8
Cc1c([N+](=O)[O-])ccc(S)c1Br + O -> Cc1cccc(S)c1Br + O[N+](=O)[O-],25.7,24.3
Sc1cccc(CCl)c1Br + Cl -> Cc1cccc(S)c1Br + ClCl,25.8,25.3
Cc1cc(Cl)cc(S)c1Br + Cl -> Cc1cccc(S)c1Br + ClCl,28.8,28.3
Clc1ccccc1CC1CCCC(C2CC2)C1 + Cl -> c1ccc(CC2CCCC(C3CC3)C2)cc1 + ClCl,29.6,28.7
CCCC1CCCC(Cc2ccccc2)C1 -> c1ccc(CC2CCCC(C3CC3)C2)cc1 + [H][H],34.4,26.7
O=[N+]([O-])c1ccc(CC2CCCC(C3CC3)C2)cc1 + O -> c1ccc(CC2CCCC(C3CC3)C2)cc1 + O[N+](=O)[O-],31.3,29.7
ClC1CC(Cc2ccccc2)CC(C2CC2)C1 + Cl -> c1ccc(CC2CCCC(C3CC3)C2)cc1 + ClCl,32.4,31.8
O=CCC(=O)CC=O + [H][H] -> O=CCC(O)CC=O,-18.9,-9.6
CN=CCC(O)CC=O + O -> O=CCC(O)CC=O + CN,5.4,4.3
O=CCC(O)CC(=O)O + O -> O=CCC(O)CC=O + OO,88.7,87.4
CC(O)CC=O + CC=O -> O=CCC(O)CC=O + C,-2.3,-0.1
NC1CC(CO)OC1Cl + Cl -> NC1COC(CO)C1 + ClCl,35.2,34.7
CC1CC(N)CO1 + CO -> NC1COC(CO)C1 + C,-8.3,-5.3
C=C1CC(N)CO1 + O -> NC1COC(CO)C1,-6.1,6.0
NC1COC(Cl)(CO)C1 + Cl -> NC1COC(CO)C1 + ClCl,35.2,34.5